Reaction enthalpies from bond strengths (computed, gas phase, 298.15 K, bond dissociation enthalpies in kJ/mol, ±2 kJ/mol):

OCc1cccc2cc(F)[nH]c12 + chloromethane (CCl) → fluoromethane (CF) + OCc1cccc2cc(Cl)[nH]c12; broken F-C in OCc1cccc2cc(F)[nH]c12 542.9, C-Cl in chloromethane (CCl) 349.7; formed F-C in fluoromethane (CF) 461.5, C-Cl in OCc1cccc2cc(Cl)[nH]c12 424.4; ΔH 892.6 - 885.9 = 6.7 kJ/mol